Calculated conformers (gas phase, atoms numbered as in the SMILES, hydrogens last, from a machine-learned potential, ±0.004 eV)

**C=C[C@@H](C)N/C=C\CO**

conformer  shape                                                                                                                       energy above the lowest (eV)
1          C1-C2-C3-C4 -120°; C2-C3-N5-C6 73°; C3-N5-C6-C7 -153°; C6-C7-C8-O9 -51°; C7-C8-O9-H22 -46°; hydrogen bond N5-H···O9 2.26 Å  0.000
2          C1-C2-C3-C4 117°; C2-C3-N5-C6 62°; C3-N5-C6-C7 149°; C6-C7-C8-O9 49°; C7-C8-O9-H22 46°; hydrogen bond N5-H···O9 2.26 Å      0.013
3          C1-C2-C3-C4 1°; C2-C3-N5-C6 162°; C3-N5-C6-C7 156°; C6-C7-C8-O9 -47°; C7-C8-O9-H22 177°; hydrogen bond N5-H···O9 2.13 Å     0.072
4          C1-C2-C3-C4 121°; C2-C3-N5-C6 63°; C3-N5-C6-C7 -150°; C6-C7-C8-O9 124°; C7-C8-O9-H22 -44°                                   0.080
5          C1-C2-C3-C4 4°; C2-C3-N5-C6 -65°; C3-N5-C6-C7 -148°; C6-C7-C8-O9 123°; C7-C8-O9-H22 -43°                                    0.115

**O=C(O)C(Nc1ccco1)C(=O)O**

conformer  shape                                                                                                                                                          energy above the lowest (eV)
1          O1-C2-O3-H14 170°; O1-C2-C4-N5 -12°; C2-C4-N5-C6 127°; C4-N5-C6-C7 -123°; C2-C4-C11-O12 -54°; hydrogen bond O3-H···O12 1.83 Å; hydrogen bond N5-H···O1 2.11 Å  0.000
2          O1-C2-O3-H14 -172°; O1-C2-C4-N5 12°; C2-C4-N5-C6 -140°; C4-N5-C6-C7 -24°; C2-C4-C11-O12 59°; hydrogen bond O3-H···O12 1.86 Å; hydrogen bond N5-H···O1 2.13 Å   0.011
3          O1-C2-O3-H14 -177°; O1-C2-C4-N5 34°; C2-C4-N5-C6 57°; C4-N5-C6-C7 16°; C2-C4-C11-O12 26°; hydrogen bond O3-H···O12 1.73 Å                                      0.131
4          O1-C2-O3-H14 2°; O1-C2-C4-N5 -130°; C2-C4-N5-C6 53°; C4-N5-C6-C7 16°; C2-C4-C11-O12 112°                                                                       0.145
5          O1-C2-O3-H14 1°; O1-C2-C4-N5 -12°; C2-C4-N5-C6 155°; C4-N5-C6-C7 18°; C2-C4-C11-O12 -121°                                                                      0.161

**N#COCc1c(N)nnnc1S(=O)(=O)c1nncs1**

conformer  shape                                                                                                                               energy above the lowest (eV)
1          C2-O3-C4-C5 86°; O3-C4-C5-C6 -87°; C5-C6-N7-H22 176°; N10-C11-S12-O13 -79°; C11-S12-C15-N16 76°; hydrogen bond N7-H···N1 2.24 Å     0.000
2          C2-O3-C4-C5 63°; O3-C4-C5-C6 48°; C5-C6-N7-H22 -22°; N10-C11-S12-O13 -96°; C11-S12-C15-N16 82°; hydrogen bond N7-H···O3 2.18 Å      0.019
3          C2-O3-C4-C5 -179°; O3-C4-C5-C6 61°; C5-C6-N7-H22 -175°; N10-C11-S12-O13 -151°; C11-S12-C15-N16 59°; hydrogen bond N7-H···O3 2.21 Å  0.023
4          C2-O3-C4-C5 177°; O3-C4-C5-C6 -61°; C5-C6-N7-H22 27°; N10-C11-S12-O13 -77°; C11-S12-C15-N16 76°; hydrogen bond N7-H···O3 2.23 Å     0.033

**OC[C@@H](CCl)C[C@@H]1CO1**

conformer  shape                                                                                                                        energy above the lowest (eV)
1          H10-O1-C2-C3 -68°; O1-C2-C3-C4 -54°; C2-C3-C4-Cl5 -177°; C2-C3-C6-C7 -75°; C3-C6-C7-C8 146°; hydrogen bond O1-H···O9 1.91 Å  0.000
2          H10-O1-C2-C3 85°; O1-C2-C3-C4 -55°; C2-C3-C4-Cl5 -53°; C2-C3-C6-C7 176°; C3-C6-C7-C8 149°                                    0.064
3          H10-O1-C2-C3 168°; O1-C2-C3-C4 -64°; C2-C3-C4-Cl5 -65°; C2-C3-C6-C7 170°; C3-C6-C7-C8 151°                                   0.071
4          H10-O1-C2-C3 167°; O1-C2-C3-C4 -67°; C2-C3-C4-Cl5 -64°; C2-C3-C6-C7 55°; C3-C6-C7-C8 135°                                    0.071
5          H10-O1-C2-C3 -177°; O1-C2-C3-C4 62°; C2-C3-C4-Cl5 -178°; C2-C3-C6-C7 -67°; C3-C6-C7-C8 145°                                  0.086

**C[Si](C)(CNC(=O)n1cncn1)c1ncc(C(F)(F)F)o1**

conformer  shape                                                                                          energy above the lowest (eV)
1          C1-Si2-C4-N5 -59°; Si2-C4-N5-C6 100°; C4-N5-C6-O7 5°; N5-C6-N8-C9 -178°; C1-Si2-C13-N14 111°   0.000
2          C1-Si2-C4-N5 -61°; Si2-C4-N5-C6 100°; C4-N5-C6-O7 5°; N5-C6-N8-C9 -179°; C1-Si2-C13-N14 114°   0.001
3          C1-Si2-C4-N5 -65°; Si2-C4-N5-C6 -85°; C4-N5-C6-O7 -10°; N5-C6-N8-C9 -179°; C1-Si2-C13-N14 33°  0.061

**CC(=O)Oc1cccc(OCCO)c1**

conformer  shape                                                                                               energy above the lowest (eV)
1          C1-C2-O4-C5 -179°; C2-O4-C5-C6 130°; C8-C9-O10-C11 180°; C9-O10-C11-C12 -179°; O10-C11-C12-O13 62°  0.000
2          C1-C2-O4-C5 180°; C2-O4-C5-C6 -125°; C8-C9-O10-C11 177°; C9-O10-C11-C12 -176°; O10-C11-C12-O13 63°  0.005
3          C1-C2-O4-C5 -179°; C2-O4-C5-C6 67°; C8-C9-O10-C11 1°; C9-O10-C11-C12 178°; O10-C11-C12-O13 -63°     0.013
4          C1-C2-O4-C5 -179°; C2-O4-C5-C6 73°; C8-C9-O10-C11 178°; C9-O10-C11-C12 -177°; O10-C11-C12-O13 63°   0.015
5          C1-C2-O4-C5 -180°; C2-O4-C5-C6 111°; C8-C9-O10-C11 2°; C9-O10-C11-C12 176°; O10-C11-C12-O13 -63°    0.016